Calculated forces (±0.009 eV/Å), one bond to hydrogen stretched or pressed. Atoms in the order of the SMILES, hydrogens last

molecule                         bond    relaxed length (Å)  length (Å)  force on H, away from its neighbour (eV/Å)  energy above the relaxed shape (eV)
CC(=O)CC(=O)C(=O)CCO             C1–H13  1.089               1.002       3.757                                       0.151
O=C[C@H](O)[C@@H](O)C=O          C3–H10  1.099               1.320       -3.647                                      0.496
C#CC[C@H](O)[C@@H](O)COc1ccccc1  O5–H20  0.964               1.059       -3.444                                      0.184
O=C(O)[C@H]1COOO1                O3–H9   0.969               1.259       -5.305                                      1.074